**Conformers, computed (isolated molecules, atoms numbered as in the SMILES, hydrogens last, ±0.1 kcal/mol)**

C=C[C@@H](CC(C)=O)O/C=C\c1ccc(C#N)cc1:

{"conformer": "1", "shape": "C1-C2-C3-C4 120°; C2-C3-C4-C5 171°; C3-C4-C5-C6 51°; C2-C3-O8-C9 68°; C3-O8-C9-C10 163°", "delta_e_kcal_per_mol": 0.00}
{"conformer": "2", "shape": "C1-C2-C3-C4 113°; C2-C3-C4-C5 -177°; C3-C4-C5-C6 -119°; C2-C3-O8-C9 147°; C3-O8-C9-C10 162°", "delta_e_kcal_per_mol": 0.39}
{"conformer": "3", "shape": "C1-C2-C3-C4 114°; C2-C3-C4-C5 -174°; C3-C4-C5-C6 -131°; C2-C3-O8-C9 146°; C3-O8-C9-C10 165°", "delta_e_kcal_per_mol": 0.46}
{"conformer": "4", "shape": "C1-C2-C3-C4 123°; C2-C3-C4-C5 69°; C3-C4-C5-C6 111°; C2-C3-O8-C9 72°; C3-O8-C9-C10 -175°", "delta_e_kcal_per_mol": 0.75}
{"conformer": "5", "shape": "C1-C2-C3-C4 103°; C2-C3-C4-C5 -75°; C3-C4-C5-C6 155°; C2-C3-O8-C9 161°; C3-O8-C9-C10 161°", "delta_e_kcal_per_mol": 0.84}

N#CCc1cc(B(O)O)n[nH]1:

{"conformer": "1", "shape": "C2-C3-C4-C5 179°; C5-C6-B7-O8 179°; C6-B7-O8-H15 0°; C6-B7-O9-H16 180°", "delta_e_kcal_per_mol": 0.00}
{"conformer": "2", "shape": "C2-C3-C4-C5 -179°; C5-C6-B7-O8 179°; C6-B7-O8-H15 0°; C6-B7-O9-H16 0°", "delta_e_kcal_per_mol": 3.04}
{"conformer": "3", "shape": "C2-C3-C4-C5 179°; C5-C6-B7-O8 -180°; C6-B7-O8-H15 180°; C6-B7-O9-H16 180°", "delta_e_kcal_per_mol": 6.68}

17
N#CCc1cc(B(O)O)n[nH]1 conformer 1, 0.00 kcal/mol
N 3.0774 3.0111 -0.4680
C 2.5096 2.1551 -0.9977
C 1.7451 1.0593 -1.5925
C 0.7525 0.4943 -0.6196
C -0.1663 -0.5203 -0.7505
C -0.8125 -0.6009 0.5041
B -1.9425 -1.5396 1.0209
O -2.3972 -1.4383 2.2981
O -2.4703 -2.4661 0.1782
N -0.3129 0.3139 1.3465
N 0.6257 0.9589 0.6465
H 1.2373 1.4344 -2.4805
H 2.4429 0.2876 -1.9159
H -0.3535 -1.1249 -1.6199
H -1.9312 -0.7426 2.7701
H -3.1528 -2.9869 0.6066
H 1.1488 1.7050 1.0735

17
N#CCc1cc(B(O)O)n[nH]1 conformer 2, 3.04 kcal/mol
N -0.3845 -3.1503 2.8463
C 0.0605 -2.8440 1.8246
C 0.5903 -2.3702 0.5465
C 0.1977 -0.9451 0.2899
C 0.4470 -0.1154 -0.7789
C -0.1728 1.1153 -0.4536
B -0.2714 2.4793 -1.2191
O -0.9648 3.5060 -0.6745
O 0.3146 2.6991 -2.4274
N -0.7633 1.0288 0.7459
N -0.5253 -0.2160 1.1703
H 1.6752 -2.4699 0.5643
H 0.2154 -3.0170 -0.2460
H 0.9995 -0.3713 -1.6670
H -1.3334 3.2494 0.1749
H 0.7952 1.9419 -2.7582
H -0.8799 -0.5207 2.0620

17
N#CCc1cc(B(O)O)n[nH]1 conformer 3, 6.68 kcal/mol
N -0.1841 -4.4381 -0.0242
C 0.5008 -3.5075 0.0076
C 1.3024 -2.2847 0.0421
C 0.4380 -1.0591 0.0111
C 0.7602 0.2759 0.0499
C -0.4778 0.9612 -0.0178
B -0.7117 2.4977 -0.0117
O -1.9826 2.9780 -0.0814
O 0.4121 3.2753 0.0649
N -1.4925 0.0898 -0.0928
N -0.9131 -1.1146 -0.0740
H 1.9804 -2.2955 -0.8109
H 1.9129 -2.2985 0.9444
H 1.7417 0.7109 0.1167
H -2.0572 3.9323 -0.0733
H 0.2541 4.2195 0.0672
H -1.4837 -1.9423 -0.1180

CS(=O)(=O)[C@@H](O)/C=C/c1ccccc1:

{"conformer": "1", "shape": "C1-S2-C5-O6 -68°; S2-C5-O6-H19 -51°; S2-C5-C7-C8 -120°; C7-C8-C9-C10 166°", "delta_e_kcal_per_mol": 0.00}
{"conformer": "2", "shape": "C1-S2-C5-O6 -73°; S2-C5-O6-H19 -47°; S2-C5-C7-C8 81°; C7-C8-C9-C10 -10°; hydrogen bond O6-H···O3 2.28 Å", "delta_e_kcal_per_mol": 1.04}
{"conformer": "3", "shape": "C1-S2-C5-O6 65°; S2-C5-O6-H19 56°; S2-C5-C7-C8 -127°; C7-C8-C9-C10 166°", "delta_e_kcal_per_mol": 1.30}
{"conformer": "4", "shape": "C1-S2-C5-O6 61°; S2-C5-O6-H19 59°; S2-C5-C7-C8 114°; C7-C8-C9-C10 15°", "delta_e_kcal_per_mol": 2.23}
{"conformer": "5", "shape": "C1-S2-C5-O6 162°; S2-C5-O6-H19 -45°; S2-C5-C7-C8 112°; C7-C8-C9-C10 14°; hydrogen bond O6-H···O3 2.25 Å", "delta_e_kcal_per_mol": 2.69}